## Geometry and vibrations, computed (gas phase, Å, at the energy minimum)

### CC#C[C@@H]1CC[C@H](CCO)CC1, C11H18O

Harmonic vibrations (cm^-1): 22, 34, 46, 89, 100, 159, 208, 225, 243, 263, 301, 316, 338, 384, 422, 435, 470, 535, 554, 608, 757, 781, 798, 857, 897, 917, 926, 954, 998, 1034, 1052, 1057, 1058, 1081, 1103, 1107, 1115, 1130, 1156, 1174, 1201, 1210, 1258, 1267, 1298, 1304, 1327, 1332, 1349, 1363, 1374, 1389, 1399, 1404, 1415, 1420, 1455, 1476, 1483, 1488, 1493, 1494, 1494, 1502, 1533, 2310, 3009, 3014, 3017, 3020, 3025, 3027, 3031, 3043, 3046, 3046, 3067, 3074, 3079, 3084, 3087, 3118, 3120, 3860
Zero-point energy: 708.8 kJ/mol
Entropy at 298.15 K (vibrations below 60 cm^-1 counted as 60): 480.1 J/(mol K)
Rotational constants (GHz): 1.638, 0.445, 0.417

30
CC#C[C@@H]1CC[C@H](CCO)CC1
C 0.30 0.08 1.10
H -0.45 2.44 -0.20
H 1.11 2.78 -0.93
H -0.78 0.21 1.02
H -4.19 -3.16 -0.92
C 0.63 2.31 -0.06
H 0.80 4.13 1.07
C 0.64 -1.41 1.07
C 0.59 0.19 -1.39
H -4.16 -1.53 -1.60
H -0.48 0.32 -1.55
H 2.01 -1.43 -1.32
C -1.20 -2.09 -0.44
C 1.05 3.07 1.18
C 0.93 -1.30 -1.42
H 0.51 2.69 2.05
C -3.85 -2.15 -0.75
H 2.06 0.73 0.07
H 0.14 -1.93 1.88
C -2.40 -2.11 -0.58
H 0.62 -3.09 -0.27
H -4.35 -1.77 0.14
O 2.45 2.91 1.35
H 1.72 -1.54 1.21
H 0.63 -1.73 -2.37
H 1.10 0.70 -2.20
H 0.62 0.50 2.06
H 2.72 3.40 2.12
C 0.98 0.83 -0.05
C 0.26 -2.05 -0.27

### CC#C[C@@H]1CC[C@@H]([S@](C)=O)CC1, C10H16OS

Harmonic vibrations (cm^-1): 8, 44, 52, 68, 127, 160, 208, 223, 232, 252, 277, 284, 336, 350, 415, 437, 445, 480, 490, 529, 680, 751, 806, 812, 854, 900, 914, 944, 959, 980, 1017, 1040, 1057, 1058, 1077, 1105, 1116, 1130, 1167, 1179, 1239, 1243, 1277, 1304, 1316, 1328, 1331, 1338, 1366, 1379, 1387, 1401, 1421, 1456, 1477, 1489, 1493, 1493, 1493, 1499, 1508, 2315, 3005, 3016, 3027, 3033, 3037, 3040, 3048, 3050, 3080, 3092, 3095, 3103, 3122, 3122, 3155, 3161
Zero-point energy: 632.2 kJ/mol
Entropy at 298.15 K (vibrations below 60 cm^-1 counted as 60): 488.0 J/(mol K)
Rotational constants (GHz): 2.574, 0.312, 0.300

28
CC#C[C@@H]1CC[C@@H]([S@](C)=O)CC1
C 0.05 1.16 -0.58
H -1.83 1.87 0.24
C 2.10 0.05 -1.41
C -1.31 0.93 0.07
H -0.07 1.67 -1.53
C 3.18 0.25 -1.90
C 4.50 0.47 -2.50
H -4.64 -0.99 1.72
C -3.69 -0.85 1.21
H -1.05 -1.79 0.53
C -0.44 -1.15 1.18
H -3.84 -0.25 0.32
H 1.56 -0.35 1.20
H 5.25 0.62 -1.73
H 0.66 1.81 0.06
O -3.22 1.42 2.45
S -2.65 0.05 2.37
H -3.24 -1.81 0.98
H 4.79 -0.38 -3.11
H 0.19 -0.78 -1.48
H 4.48 1.36 -3.13
H -0.52 0.81 2.05
H -1.93 0.33 -0.61
C -1.13 0.19 1.38
H -0.32 -1.67 2.13
C 0.79 -0.16 -0.79
C 0.92 -0.93 0.53
H 1.42 -1.88 0.35